**Calculated geometry (isolated molecules, Å, at the energy minimum)**

27
C10H9F3O5
C -1.0569 1.9225 -1.0582
C -1.8505 1.7094 0.0628
C -0.8214 3.2112 -1.5282
H 2.8170 -2.1356 2.0281
H -0.4913 -0.9774 -2.3719
O 2.4723 -3.6402 0.6527
H -1.2145 5.2922 -1.2489
F 2.1197 -5.7053 1.1603
O 1.5768 -1.4474 -1.3406
F 0.9660 -4.2106 2.1974
O -0.4436 0.9167 -1.7715
C 2.5139 -2.2697 0.9953
O 1.2389 -1.6826 0.8874
C 0.8865 -1.3503 -0.3690
H -1.9509 -0.4414 -1.4531
C -2.2063 4.0965 0.2366
F 3.0475 -4.4487 2.6439
C -1.3959 4.2929 -0.8792
H -2.0039 0.7177 0.4593
C -0.8695 -0.3808 -1.5499
O -0.3692 -0.9005 -0.3150
C -2.4266 2.8075 0.6997
H -2.6541 4.9404 0.7403
H -3.0420 2.6427 1.5727
H -0.1957 3.3408 -2.3991
C 2.1501 -4.4844 1.6535
H 3.2037 -1.8157 0.2949
SMILES: O=C(OCOc1ccccc1)OCOC(F)(F)F

17
C3H7BO5S
H 0.4029 0.9800 -1.6313
B 1.7709 2.1414 -0.3093
O 2.0328 3.2471 -1.0491
O 2.6404 1.7283 0.6462
C -1.6959 -2.4525 1.0086
H -1.9656 -2.8262 -1.2841
O 0.3536 0.2568 0.3165
O -1.5713 -0.4079 -0.6583
H 2.3260 0.9358 1.0885
H 2.8686 3.6544 -0.8123
O -0.6359 -1.4961 1.0886
H -2.6464 -1.9370 0.9215
S -1.5135 -3.6408 -0.3255
H -0.4499 1.9960 -0.4909
C 0.4291 1.3629 -0.6111
C -0.7034 -0.5346 0.1638
H -1.6422 -3.0075 1.9381
SMILES: O=C(OCS)OCB(O)O

20
C6H10O3S
C 0.9098 0.8460 -1.6945
C 1.7109 2.0710 -1.3582
S -2.2745 -3.0071 -0.4313
H 0.1178 1.7045 0.7742
H 2.6158 2.2611 -1.9132
H 1.6429 1.4473 1.6535
C 0.9847 1.0552 0.8825
H 1.2754 0.2052 -2.4816
H -2.4632 -1.8152 -1.0067
H -2.9310 -1.6329 1.4190
O -0.8796 -1.8183 1.5692
C -0.6692 -0.5996 1.0610
H 1.1682 2.9550 -1.0566
O -1.4720 0.0337 0.4229
H -2.2722 -3.2174 1.9129
C 1.7003 0.8971 -0.4181
C -2.1554 -2.3711 1.2457
H -0.1637 0.9083 -1.6076
O 0.5550 -0.2227 1.4014
H 2.6003 0.2999 -0.3745
SMILES: O=C(OCS)OCC1CC1

25
C9H9NO5S
C 2.7670 -0.3625 0.0500
C -0.5377 -1.4880 -1.4164
C 1.7787 -0.7139 -0.8576
C -2.0179 0.3086 -1.2775
C 0.5230 -1.1314 -0.4155
H -0.1155 -2.0347 -2.2544
O -1.1009 -0.3063 -2.0211
H -3.7472 2.8960 -1.9416
C -3.3602 2.1979 -1.2083
S -2.6552 3.1704 0.1263
O 3.2327 -0.1465 3.5597
H 1.9833 -0.6610 -1.9182
H 3.7452 -0.0383 -0.2670
H -2.5952 2.1617 1.0016
N 3.5152 -0.0757 2.3733
H -1.3327 -2.0694 -0.9567
H 1.0583 -0.8932 2.9373
O 4.5992 0.2761 1.9331
C 0.2590 -1.1953 0.9512
H -4.1500 1.5579 -0.8301
H -0.7207 -1.5005 1.2890
C 2.4733 -0.4411 1.4028
O -2.4025 1.4088 -1.9222
C 1.2377 -0.8516 1.8750
O -2.4369 -0.0680 -0.2127
SMILES: O=C(OCS)OCc1ccc([N+](=O)[O-])cc1